Heats of reaction (calculated, gas phase, 298.15 K, from a machine-learned potential, ±3 kJ/mol)

reaction	reaction enthalpy (kJ/mol)	Gibbs energy of reaction (kJ/mol)
CC(=O)C1CCN(C(C)(C)C)C(=O)C1 + C#N (hydrogen cyanide) -> CC(O)(C#N)C1CCN(C(C)(C)C)C(=O)C1	-48.9	1.6
O=[N+]([O-])CCCF + 3 [H][H] (hydrogen) -> NCCCF + 2 O (water)	-430.9	-416.8
CCN(C)C(=O)CCl + O (water) -> CCNC + O=C(O)CCl	32.8	26.5
C=CC(C)(CO)c1nncnc1NO + O (water) -> CC(O)C(C)(CO)c1nncnc1NO	-53.5	-5.6